Computed conformers of O=C(/C=C\Cl)Cc1ccc(F)cc1 (isolated molecules, atoms numbered as in the SMILES, hydrogens last, ±0.4 kJ/mol):

{"conformer": "1", "shape": "O1-C2-C3-C4 168°; O1-C2-C6-C7 106°; C2-C6-C7-C8 -44°", "delta_e_kj_per_mol": 0.00}
{"conformer": "2", "shape": "O1-C2-C3-C4 156°; O1-C2-C6-C7 105°; C2-C6-C7-C8 124°", "delta_e_kj_per_mol": 0.26}
{"conformer": "3", "shape": "O1-C2-C3-C4 1°; O1-C2-C6-C7 -116°; C2-C6-C7-C8 -122°", "delta_e_kj_per_mol": 1.44}
{"conformer": "4", "shape": "O1-C2-C3-C4 180°; O1-C2-C6-C7 0°; C2-C6-C7-C8 90°", "delta_e_kj_per_mol": 1.71}